Computed enthalpies of homolysis (isolated molecules, 298.15 K, ±2 kJ/mol)

O=C(O)N1CC1F

bond: radicals formed, enthalpy of homolysis (kJ/mol)
- C-O: O=[C]N1CC1F + [OH], 458.8
- C-N: O=[C]O + FC1C[N]1, 381.5
- C-F: O=C(O)N1[CH]C1 + [F], 503.5
- O-H: [O]C(=O)N1CC1F + [H], 459.8
- C-H: O=C(O)N1[CH]C1F + [H], 444.3
- C-H: O=C(O)N1C[C]1F + [H], 453.7

COC(CC1CO1)OC

- C-O: [CH3] + COC([O])CC1CO1, 344.5
- C-O: C[O] + CO[CH]CC1CO1, 372.1
- C-C: CO[CH]OC + [CH2]C1CO1, 363.1
- C-C: [CH2]C(OC)OC + [CH]1CO1, 407.5
- C-H: [CH2]OC(CC1CO1)OC + [H], 404.5
- C-H: CO[C](CC1CO1)OC + [H], 401.6
- C-H: COC([CH]C1CO1)OC + [H], 414.1
- C-H: COC(C[C]1CO1)OC + [H], 432.0
- C-H: COC(CC1[CH]O1)OC + [H], 433.8

Cc1ncccc1C#N

- C-C: [CH3] + N#Cc1[c]nccc1, 428.3
- C-C: Cc1[c]cccn1 + [C]#N, 558.2
- C-H: [CH2]c1ncccc1C#N + [H], 380.3
- C-H: Cc1n[c]ccc1C#N + [H], 450.6
- C-H: Cc1nc[c]cc1C#N + [H], 477.8
- C-H: Cc1ncc[c]c1C#N + [H], 475.9